Computed proton affinities (isolated molecules, 298.15 K, machine-learned potential, ±2 kJ/mol)

OCC=CCOO

| ion formed | atom | proton affinity (kJ/mol) |
| --- | --- | --- |
| OOCC=CC[OH2+] | O | 846 |
| OCC=CC[OH+]O | O | 776 |

CC(C)n1ncc(C(=O)O)n1

| ion formed | atom | proton affinity (kJ/mol) |
| --- | --- | --- |
| CC(C)n1ncc(C(=O)O)[nH+]1 | N | 858 |
| CC(C)n1nc(C(=O)O)c[nH+]1 | N | 850 |
| CC(C)n1ncc(C(O)=[OH+])n1 | O | 844 |

C#Cc1cccc(C(=O)NCCN)c1

| ion formed | atom | proton affinity (kJ/mol) |
| --- | --- | --- |
| C#Cc1cccc(C(=O)NCC[NH3+])c1 | N | 972 |

CN(C)CNS(=O)(=O)CO

| ion formed | atom | proton affinity (kJ/mol) |
| --- | --- | --- |
| C[NH+](C)CNS(=O)(=O)CO | N | 947 |

CC(C)(C)C(=O)CCC(=O)[N+](=O)[O-]

| ion formed | atom | proton affinity (kJ/mol) |
| --- | --- | --- |
| CC(C)(C)C(=[OH+])CCC(=O)[N+](=O)[O-] | O | 822 |